Geometry (calculated, gas phase, Å, at the energy minimum)

37
C17H17N3
N -3.35 2.84 -0.54
C -1.54 1.48 0.34
H -1.32 -1.73 0.29
H -3.75 2.03 2.68
C 0.34 0.11 1.32
C -2.17 2.19 -0.71
H 1.21 -0.53 -3.31
H 1.73 -0.47 -0.72
C 1.52 0.92 1.85
C 0.67 -1.35 1.01
H -4.82 3.29 0.81
H 2.31 1.03 1.10
C 1.16 -4.05 0.42
C -1.55 2.22 -1.98
H 1.95 0.47 2.74
H -2.04 2.77 -2.78
C -0.34 -2.16 0.48
H 2.72 -1.31 1.66
C -3.88 2.78 0.65
H -0.41 0.09 2.10
H 2.20 0.94 -3.23
H 1.35 -5.09 0.18
C 1.95 0.01 -2.72
C -0.36 1.58 -2.17
C -0.10 -3.50 0.18
H 3.14 -3.67 1.13
C 1.92 -1.91 1.24
C 2.16 -3.25 0.95
H 1.18 1.92 2.11
H -0.89 -4.11 -0.23
C -3.27 2.07 1.71
C -0.31 0.81 0.14
H 2.85 -0.59 -2.66
N 1.50 0.27 -1.36
H 0.10 1.61 -3.15
N -2.13 1.43 1.57
C 0.28 0.87 -1.12

Structure: CNc1ccc2nccnc2c1[C@H](C)c1ccccc1

29
C10H11F2N3O3
H -2.92 -0.51 -1.12
H -0.55 3.60 -1.16
C 2.09 -1.91 -0.99
N -1.12 1.72 -0.49
H -2.72 3.41 0.99
F -2.04 5.13 0.25
N 3.97 -2.84 0.29
H -1.90 -1.08 0.94
H -1.30 1.35 -1.41
C -1.18 0.85 0.54
H -1.88 -1.69 -1.50
C 0.63 -1.60 1.37
H 0.38 -1.07 -1.97
C 0.07 -1.23 0.15
F -3.13 3.65 -0.95
O -1.08 1.18 1.71
C 0.80 -1.38 -1.02
C -1.32 -0.62 0.14
H -0.26 3.28 0.56
O 4.41 -3.17 1.38
H 0.06 -1.47 2.28
H 2.36 -2.43 2.36
N -1.94 -0.74 -1.18
C -0.95 3.13 -0.26
C -2.26 3.80 0.08
O 4.57 -2.95 -0.77
H 2.67 -2.03 -1.88
C 1.91 -2.13 1.42
C 2.61 -2.28 0.24

Structure: N[C@H](C(=O)NCC(F)F)c1ccc([N+](=O)[O-])cc1